# Geometry and vibrations of O=C(O)[C@@H]1CC[C@@H]([SiH3])C1, C6H12O2Si, computed (isolated molecules, Å, at the energy minimum)

21
O=C(O)[C@@H]1CC[C@@H]([SiH3])C1 C6H12O2Si
H 0.7594 1.5125 -0.6952
C -2.1601 0.5836 0.6647
C 0.4687 -1.1941 -0.9011
H 3.0851 0.5700 1.7350
H -1.5171 1.3229 -1.2004
C -1.0105 -0.8228 -1.0955
H 0.1607 1.5978 0.9573
C 0.8991 -0.3877 0.3307
O -2.6424 1.8234 0.9022
H -1.3049 -0.8365 -2.1430
H 1.0538 -0.8761 -1.7684
H -3.2136 1.7443 1.6764
Si 2.7492 -0.2787 0.5728
H 0.6155 -2.2663 -0.7808
H 0.4473 -0.8427 1.2186
H -1.6436 -1.5258 -0.5577
C -1.1825 0.5800 -0.4796
C 0.2177 0.9602 0.0758
O -2.4654 -0.3619 1.3454
H 3.3311 -1.6202 0.7822
H 3.3526 0.3183 -0.6392

Harmonic vibrations (cm^-1): 28, 41, 111, 134, 155, 228, 282, 333, 405, 445, 602, 606, 625, 642, 666, 775, 790, 828, 853, 931, 944, 948, 962, 962, 966, 982, 1009, 1084, 1106, 1153, 1174, 1185, 1242, 1257, 1284, 1294, 1311, 1341, 1350, 1363, 1427, 1491, 1498, 1512, 1808, 2235, 2245, 2248, 3019, 3031, 3042, 3074, 3097, 3103, 3104, 3128, 3770
Zero-point energy: 4.664 eV
Entropy at 298.15 K (vibrations below 60 cm^-1 counted as 60): 414.0 J/(mol K)
Rotational constants (GHz): 2.637, 0.771, 0.700